**Computed conformers of C1C[C@@H]2CSCC[C@H]3CCSC[C@@H]3[C@H]2C1 (gas phase, atoms numbered as in the SMILES, hydrogens last, ±0.4 kJ/mol)**

| conformer | shape | energy above the lowest (kJ/mol) |
| --- | --- | --- |
| 1 | C7 on C8 equatorial; C14 on C13 equatorial | 0.0 |
| 2 | C7 on C8 equatorial; C14 on C13 equatorial | 10.8 |
| 3 | differs in other angles | 13.0 |
| 4 | differs in other angles | 14.9 |
| 5 | differs in other angles | 19.1 |